Computed bond dissociation enthalpy by substituent (isolated molecules, 298.15 K, ±0.5 kcal/mol):

{"substituent": "chloro", "molecule": "OCCCCCCl", "product": "[CH2]CCCO + [CH2]Cl", "bond_dissociation_enthalpy_kcal_per_mol": 88.9}
{"substituent": "aminomethyl", "molecule": "NCCCCCCO", "product": "[CH2]CN + [CH2]CCCO", "bond_dissociation_enthalpy_kcal_per_mol": 91.4}
{"substituent": "carbamoyl", "molecule": "NC(=O)CCCCCO", "product": "[CH2]C(N)=O + [CH2]CCCO", "bond_dissociation_enthalpy_kcal_per_mol": 87.1}
{"substituent": "cyano", "molecule": "N#CCCCCCO", "product": "[CH2]C#N + [CH2]CCCO", "bond_dissociation_enthalpy_kcal_per_mol": 83.9}
{"substituent": "bromo", "molecule": "OCCCCCBr", "product": "[CH2]CCCO + [CH2]Br", "bond_dissociation_enthalpy_kcal_per_mol": 90.1}

{"substituent": "H", "molecule": "CN(C)CCc1ccccc1", "product": "CN(C)CCc1[c]cccc1 + [H]", "bond_dissociation_enthalpy_kcal_per_mol": 112.5}
{"substituent": "phenyl", "molecule": "CN(C)CCc1cccc(-c2ccccc2)c1", "product": "CN(C)CCc1[c]c(-c2ccccc2)ccc1 + [H]", "bond_dissociation_enthalpy_kcal_per_mol": 112.4}
{"substituent": "dimethylamino", "molecule": "CN(C)CCc1cccc(N(C)C)c1", "product": "CN(C)CCc1[c]c(N(C)C)ccc1 + [H]", "bond_dissociation_enthalpy_kcal_per_mol": 111.2}
{"substituent": "trifluoromethyl", "molecule": "CN(C)CCc1cccc(C(F)(F)F)c1", "product": "CN(C)CCc1[c]c(C(F)(F)F)ccc1 + [H]", "bond_dissociation_enthalpy_kcal_per_mol": 113.9}
{"substituent": "isopropyl", "molecule": "CC(C)c1cccc(CCN(C)C)c1", "product": "CC(C)c1[c]c(CCN(C)C)ccc1 + [H]", "bond_dissociation_enthalpy_kcal_per_mol": 111.8}

{"substituent": "benzyl", "molecule": "COc1ccc(Cc2ccccc2)o1", "product": "COc1c[c]c(Cc2ccccc2)o1 + [H]", "bond_dissociation_enthalpy_kcal_per_mol": 120.0}
{"substituent": "methoxy", "molecule": "COc1ccc(OC)o1", "product": "COc1[c]cc(OC)o1 + [H]", "bond_dissociation_enthalpy_kcal_per_mol": 120.6}
{"substituent": "H", "molecule": "COc1ccco1", "product": "COc1c[c]co1 + [H]", "bond_dissociation_enthalpy_kcal_per_mol": 119.5}
{"substituent": "acetyl", "molecule": "COc1ccc(C(C)=O)o1", "product": "COc1c[c]c(C(C)=O)o1 + [H]", "bond_dissociation_enthalpy_kcal_per_mol": 120.4}
{"substituent": "carboxy", "molecule": "COc1ccc(C(=O)O)o1", "product": "COc1c[c]c(C(=O)O)o1 + [H]", "bond_dissociation_enthalpy_kcal_per_mol": 120.4}